Geometry (calculated, isolated molecules, Å, at the energy minimum)

46
C17H25ClN2O
H -1.217 2.757 0.006
C 0.510 3.236 1.180
H 0.123 -1.861 -1.913
H -0.783 -4.601 3.619
N 0.433 2.037 -3.305
C 0.135 -0.810 -0.020
C 0.462 -1.638 2.354
H -0.246 3.981 -3.124
C 1.837 3.635 1.196
H 0.256 -3.482 0.322
H -2.311 -2.182 -2.040
O -1.646 -3.111 -0.391
H 2.355 3.753 2.136
H 0.592 -0.617 2.720
Cl -0.302 2.902 2.675
H -1.417 -1.214 1.427
C -0.254 3.066 -2.529
H 1.105 0.082 -3.300
H -2.135 -3.639 1.943
H -0.028 1.928 -4.199
C 0.463 3.304 -1.225
C -0.525 -1.167 -1.368
H -1.303 2.832 -2.311
H 3.512 4.180 -0.021
C -0.339 -3.945 2.873
C -1.831 -1.897 -1.105
C -0.761 0.066 -2.234
C -0.702 -3.060 0.665
C -0.447 -1.631 1.130
H 2.306 3.858 -2.161
H 1.212 -0.986 -0.071
H 0.616 -4.392 2.581
H -1.321 -0.205 -3.134
H 1.166 0.892 -1.751
C -0.183 3.075 -0.015
H 0.609 -2.608 4.283
N -1.201 -3.944 1.695
C 0.546 0.745 -2.637
H -2.519 -1.235 -0.565
H 0.006 0.254 0.195
C -0.086 -2.551 3.443
C 1.800 3.702 -1.218
H 1.452 -1.995 2.052
H -1.026 -2.146 3.828
C 2.477 3.870 -0.019
H -1.386 0.764 -1.668

Structure: Clc1cccc(CNCC[C@@H]2CO[C@@H]3NCCC[C@H]3C2)c1

46
C17H25ClN2O
C -2.597 0.832 -2.228
H -0.504 -0.692 -2.533
C -0.573 1.722 -3.464
N 0.655 0.983 -3.168
H 0.005 -1.796 -0.097
H 3.729 -1.273 -0.535
H -1.038 1.271 -4.341
C -3.390 0.791 -1.087
H -1.484 -0.010 1.929
Cl -4.676 -0.366 -0.994
H -0.299 2.744 -3.726
H -1.231 -0.543 4.398
C 0.578 -0.420 1.452
H 1.417 -2.184 -2.245
H 2.524 -0.913 -2.749
C 0.366 -0.763 -0.015
H -0.990 -1.670 2.214
C 1.727 -1.248 2.021
C -0.666 -0.628 2.307
H 1.116 -0.843 5.264
H -0.413 -0.121 -0.435
H -1.948 3.247 0.715
H -3.801 1.596 0.855
H 2.514 -2.492 -0.110
H 1.449 -2.314 1.963
C -1.322 2.610 -1.236
O 2.911 -1.031 1.288
H 1.045 1.350 -2.309
C -1.543 1.740 -2.306
H 2.370 -0.004 3.456
C -3.168 1.647 -0.018
C -0.367 -0.317 3.769
C 1.675 -0.630 -0.788
H -2.801 0.154 -3.045
C 2.758 -1.421 -0.064
H -0.512 3.327 -1.292
H 1.987 0.420 -0.759
H -0.159 0.751 3.879
H 0.592 -2.180 4.255
H 0.402 -0.889 -4.027
N 2.029 -0.958 3.403
C 0.845 -1.116 4.245
C 1.576 -1.102 -2.239
C -2.127 2.566 -0.105
H 0.889 0.631 1.528
C 0.447 -0.455 -3.025

Structure: Clc1cccc(CNCC[C@@H]2CO[C@H]3NCCC[C@@H]3C2)c1

46
C17H25ClN2O
C 0.012 2.679 3.734
H 0.431 3.395 4.440
C 1.289 -0.901 0.815
H -3.883 -1.181 -4.513
H 1.249 -0.453 -4.137
C 0.672 -1.106 -3.480
H -4.345 0.843 -3.149
H 0.582 1.726 0.515
H -1.442 0.541 2.368
C 2.043 -0.959 2.136
H 1.729 -1.852 2.699
H 3.118 -1.026 1.969
H 0.640 -2.098 -3.953
H 0.170 -0.667 3.742
H -1.067 2.860 3.704
H 1.024 1.319 4.910
H -1.586 -2.085 -4.649
C -0.398 0.530 2.044
H 2.600 -2.337 -0.104
C -0.068 1.883 1.377
H -0.228 -2.097 -1.223
H 1.694 -0.066 0.240
H -0.204 1.031 -2.061
H 1.664 2.708 2.378
C -0.193 -0.644 1.086
C -3.078 -0.691 -3.984
Cl -2.621 2.456 -1.586
H -0.631 -1.550 1.523
C -2.298 1.046 -2.542
O 1.828 0.196 2.926
C -1.004 0.553 -2.609
H 1.159 -3.039 0.609
C 0.851 -2.214 -1.335
H 1.012 -3.196 -1.804
H -0.726 -0.447 0.153
C -3.346 0.438 -3.222
C 0.587 2.875 2.341
N 0.253 1.331 4.259
H 2.326 -1.210 -2.307
C -0.740 -0.580 -3.380
C 0.441 0.298 3.291
H 0.415 3.898 2.004
N 1.325 -1.126 -2.181
C -1.784 -1.198 -4.060
C 1.523 -2.186 0.028
H -0.996 2.304 0.988

Structure: Clc1cccc(CNCC[C@@H]2CO[C@H]3NCCC[C@H]3C2)c1